## Enthalpies of homolysis, computed (gas phase, 298.15 K, ±0.5 kcal/mol)

### CC(C)(C)c1nc(C(F)(F)F)co1

bond: radicals formed | enthalpy of homolysis (kcal/mol)
C-H: CC(C)(C)c1nc(C(F)(F)F)[c]o1 + [H] | 122.3
C-F: CC(C)(C)c1nc([C](F)F)co1 + [F] | 121.2
C-C: CC(C)(C)c1n[c]co1 + F[C](F)F | 115.6
C-C: C[C](C)C + FC(F)(F)c1co[c]n1 | 112.1
C-H: [CH2]C(C)(C)c1nc(C(F)(F)F)co1 + [H] | 103.0
C-C: [CH3] + C[C](C)c1nc(C(F)(F)F)co1 | 75.3

### CS(=O)CC(=N)C1CO1

C-H: CS(=O)CC(=N)C1[CH]O1 + [H] | 104.7
C-H: [CH2]S(=O)CC(=N)C1CO1 + [H] | 101.8
C-C: CS(=O)C[C]=N + [CH]1CO1 | 96.1
C-H: CS(=O)CC(=N)[C]1CO1 + [H] | 96.1
C-H: CS(=O)[CH]C(=N)C1CO1 + [H] | 93.5
N-H: CS(=O)CC(=[N])C1CO1 + [H] | 93.0
C-C: [CH2]S(C)=O + N=[C]C1CO1 | 91.9
C-S: [CH3] + N=C(C[S]=O)C1CO1 | 55.9
C-S: C[S]=O + [CH2]C(=N)C1CO1 | 46.0

### c1cnc2sncc2n1

C-H: [c]1nsc2nccnc12 + [H] | 110.4
C-H: [c]1cnc2cnsc2n1 + [H] | 108.2
C-H: [c]1cnc2sncc2n1 + [H] | 108.2

### C1COC2CNCC2C1

C-H: [CH]1COC2CNCC2C1 + [H] | 100.1
C-H: [CH]1CCOC2CNCC12 + [H] | 97.8
C-H: C1CO[C]2CNCC2C1 + [H] | 97.5
C-H: C1COC2CNC[C]2C1 + [H] | 97.0
C-H: [CH]1CCC2CNCC2O1 + [H] | 96.3
N-H: C1COC2C[N]CC2C1 + [H] | 91.9
C-H: [CH]1NCC2OCCCC12 + [H] | 91.6
C-H: [CH]1NCC2CCCOC12 + [H] | 90.6

### NNc1cncnn1

C-H: NNc1cn[c]nn1 + [H] | 111.6
C-H: NNc1[c]ncnn1 + [H] | 103.0
C-N: [NH]N + [c]1cncnn1 | 86.6
N-H: [NH]Nc1cncnn1 + [H] | 81.6
N-H: N[N]c1cncnn1 + [H] | 74.0
N-N: [NH2] + [NH]c1cncnn1 | 60.2

### CCC(C)CCC(C)(C)C

C-H: [CH2]C(C)(C)CCC(C)CC + [H] | 101.8
C-H: [CH2]C(CC)CCC(C)(C)C + [H] | 101.1
C-H: [CH2]CC(C)CCC(C)(C)C + [H] | 100.7
C-H: CCC(C)C[CH]C(C)(C)C + [H] | 98.6
C-H: C[CH]C(C)CCC(C)(C)C + [H] | 98.6
C-H: CCC(C)[CH]CC(C)(C)C + [H] | 98.3
C-H: CC[C](C)CCC(C)(C)C + [H] | 96.5
C-C: [CH3] + [CH2]C(C)CCC(C)(C)C | 89.0
C-C: [CH2]C(C)CC + [CH2]C(C)(C)C | 88.2
C-C: CC[CH]CCC(C)(C)C + [CH3] | 87.4
C-C: CCC(C)CC[C](C)C + [CH3] | 86.6
C-C: [CH2]C + C[CH]CCC(C)(C)C | 86.3
C-C: C[CH]CC + [CH2]CC(C)(C)C | 86.0
C-C: [CH2]CC(C)CC + C[C](C)C | 85.5

### CC(=O)Oc1cc(Br)[nH]n1

C-H: CC(=O)Oc1[c]c(Br)[nH]n1 + [H] | 122.1
C-O: CC([O])=O + Brc1c[c]n[nH]1 | 103.8
N-H: CC(=O)OC1=N[N]C(Br)=C1 + [H] | 99.8
C-H: [CH2]C(=O)Oc1cc(Br)[nH]n1 + [H] | 98.3
C-C: [CH3] + O=[C]Oc1cc(Br)[nH]n1 | 94.6
C-Br: CC(=O)Oc1c[c][nH]n1 + [Br] | 85.7
C-O: C[C]=O + [O]c1cc(Br)[nH]n1 | 74.9

### CC(=O)OCC(=O)CC(O)F

C-F: CC(=O)OCC(=O)C[CH]O + [F] | 117.9
O-H: CC(=O)OCC(=O)CC([O])F + [H] | 107.6
C-O: CC(=O)OCC(=O)C[CH]F + [OH] | 106.4
C-O: C[C]=O + [O]CC(=O)CC(O)F | 100.5
C-H: CC(=O)OCC(=O)C[C](O)F + [H] | 99.8
C-H: [CH2]C(=O)OCC(=O)CC(O)F + [H] | 98.8
C-C: [CH3] + O=[C]OCC(=O)CC(O)F | 96.9
C-H: CC(=O)OCC(=O)[CH]C(O)F + [H] | 96.8
C-H: CC(=O)O[CH]C(=O)CC(O)F + [H] | 91.7
C-C: [CH2]C(=O)COC(C)=O + O[CH]F | 88.0
C-C: CC(=O)OC[C]=O + [CH2]C(O)F | 87.7
C-C: [CH2]OC(C)=O + O=[C]CC(O)F | 84.1
C-O: CC([O])=O + [CH2]C(=O)CC(O)F | 81.4